**Calculated reaction thermochemistry (isolated molecules, 298.15 K, from a machine-learned potential, ±3 kJ/mol)**

reaction: type; reaction enthalpy (kJ/mol); Gibbs energy of reaction (kJ/mol)
C=CC(=C)c1ccncc1[N+](=O)[O-] + O → C=CC(=C)c1ccncc1 + O[N+](=O)[O-]: reverse of the nitration of the aromatic ring with nitric acid; 110; 102
C=CC(Br)(CBr)c1ccncc1 → C=CC(=C)c1ccncc1 + BrBr: reverse of the addition of bromine to the C=C bond; 89; 40
O=[N+]([O-])c1cccc(On2ccnn2)c1 + O → c1ccc(On2ccnn2)cc1 + O[N+](=O)[O-]: reverse of the nitration of the aromatic ring with nitric acid; 120; 114
O=[N+]([O-])c1cn(Oc2ccccc2)nn1 + O → c1ccc(On2ccnn2)cc1 + O[N+](=O)[O-]: reverse of the nitration of the aromatic ring with nitric acid; 98; 91
CC(O)O + Cc1nnc(C(F)(F)S(N)(=O)=O)[nH]1 → NS(=O)(=O)C(F)(F)c1nnc(CC(O)O)[nH]1 + C: reverse of the exchange of groups with methane; -20; -6
NS(=O)(=O)C(F)(F)c1nnc(CC(O)(O)Cl)[nH]1 + Cl → NS(=O)(=O)C(F)(F)c1nnc(CC(O)O)[nH]1 + ClCl: reverse of the chlorination of a saturated carbon; 133; 130
N#CC(N)(Cl)C(=O)NCO + Cl → N#CC(N)C(=O)NCO + ClCl: reverse of the chlorination of a saturated carbon; 117; 114
N#CC(N)C(=O)NC=O + [H][H] → N#CC(N)C(=O)NCO: reverse of the loss of hydrogen from the alcohol; -49; -13